Bond dissociation enthalpy by substituent (computed, isolated molecules, 298.15 K, ±2 kJ/mol)

substituent: molecule | product | bond dissociation enthalpy (kJ/mol)
methyl: CCC(=O)COS(C)(=O)=O | CC[C]=O + [CH2]OS(C)(=O)=O | 348
methoxycarbonyl: COC(=O)CC(=O)COS(C)(=O)=O | COC(=O)C[C]=O + [CH2]OS(C)(=O)=O | 356
H: CC(=O)COS(C)(=O)=O | C[C]=O + [CH2]OS(C)(=O)=O | 347
benzyl: CS(=O)(=O)OCC(=O)CCc1ccccc1 | [CH2]OS(C)(=O)=O + O=[C]CCc1ccccc1 | 347
tert-butyl: CC(C)(C)CC(=O)COS(C)(=O)=O | CC(C)(C)C[C]=O + [CH2]OS(C)(=O)=O | 347
acetoxy: CC(=O)OCC(=O)COS(C)(=O)=O | CC(=O)OC[C]=O + [CH2]OS(C)(=O)=O | 345
methylsulfonyl: CS(=O)(=O)CC(=O)COS(C)(=O)=O | CS(=O)(=O)C[C]=O + [CH2]OS(C)(=O)=O | 358